Conformers of C[C@H](O[C@H]1[C@H](F)S[C@@H](S(C)(=O)=O)[C@@]1(O)S(C)(=O)=O)B(O)O, calculated (isolated molecules, atoms numbered as in the SMILES, hydrogens last, ±0.1 kcal/mol)

| conformer | shape | ΔE (kcal/mol) |
| --- | --- | --- |
| 1 | C1-C2-O3-C4 76°; C2-O3-C4-C5 76°; S7-C8-S9-C10 -150°; C8-C13-O14-H32 175°; C8-C13-S15-C16 81°; hydrogen bond O14-H···O18 2.13 Å; hydrogen bond O21-H···O11 1.99 Å | 0.00 |
| 2 | C1-C2-O3-C4 -70°; C2-O3-C4-C5 121°; S7-C8-S9-C10 51°; C8-C13-O14-H32 50°; C8-C13-S15-C16 -178°; hydrogen bond O14-H···O11 2.05 Å | 1.22 |
| 3 | C1-C2-O3-C4 73°; C2-O3-C4-C5 104°; S7-C8-S9-C10 -76°; C8-C13-O14-H32 52°; C8-C13-S15-C16 -174°; hydrogen bond O14-H···O12 2.03 Å | 5.93 |